Enthalpies of isomers of C6H11NO5S (calculated, gas phase, 298.15 K, ±0.6 kcal/mol)

isomer	enthalpy above the lowest of these (kcal/mol)
CC(=O)NCC(=O)OCS(C)(=O)=O	0.0
CS(=O)(=O)COC(=N)CCC(=O)O	6.8
NS(=O)(=O)[C@H](O)COC(=O)C1CC1	21.7